## Tautomers (computed, isolated molecules, 298.15 K, ±0.02 eV)

| tautomer A | tautomer B | ΔH (A to B) (eV) | ΔG (A to B) (eV) | B at equilibrium (%) |
| --- | --- | --- | --- | --- |
| C=C(O)OC(CN)NC(=O)c1ccccc1 | CC(=O)OC(CN)NC(=O)c1ccccc1 | -0.939 | -1.007 | >99 |
| C=C(O)OC(CN)N=C(O)c1ccccc1 | CC(=O)OC(CN)NC(=O)c1ccccc1 | -1.600 | -1.637 | >99 |
| CC(=O)OC(CN)N=C(O)c1ccccc1 | CC(=O)OC(CN)NC(=O)c1ccccc1 | -0.548 | -0.576 | >99 |
| CC(C)(C)CS(=O)(=O)NC=[N+]([O-])O | CC(C)(C)CS(=O)(=O)NC[N+](=O)[O-] | -0.487 | -0.476 | >99 |
| COC1=NC(=C(N)O)C=N1 | COc1nc(C(N)=O)c[nH]1 | -0.847 | -0.869 | >99 |
| COc1ncc(C(N)=O)[nH]1 | COc1nc(C(N)=O)c[nH]1 | -0.041 | -0.038 | 81 |
| COC1=NC(C(N)=O)C=N1 | COc1nc(C(N)=O)c[nH]1 | -0.628 | -0.646 | >99 |
| COc1ncc(C(=N)O)[nH]1 | COc1nc(C(N)=O)c[nH]1 | -0.607 | -0.623 | >99 |